Geometry (computed, gas phase, Å, at the energy minimum):

25
C10H13NO
C 2.51 -1.62 1.60
C 1.59 0.61 0.22
H 1.22 1.48 -0.31
C -1.87 0.33 -0.61
H 1.16 -2.74 0.37
C 2.55 0.76 1.22
N -0.83 0.32 -1.34
O -2.73 1.36 -0.67
H 2.86 -2.49 2.14
C 1.55 -1.76 0.60
C 0.07 -0.82 -1.20
H -2.69 -1.58 -0.14
H 2.93 1.74 1.45
C 3.01 -0.36 1.91
H -2.33 2.00 -2.60
H -0.47 -1.76 -1.04
H 0.59 -0.93 -2.15
H -1.44 2.84 -1.33
H -3.12 -0.30 0.99
C -2.32 -0.70 0.38
H -1.49 -1.01 1.02
H -3.19 3.12 -1.51
H 3.75 -0.24 2.69
C 1.08 -0.65 -0.10
C -2.40 2.39 -1.59

Structure: CO/C(C)=N/Cc1ccccc1

24
C9H12N2O
N -0.13 0.90 -0.30
C -0.56 -0.47 -0.53
C -0.79 1.82 -0.88
C -1.98 1.67 -1.77
H 0.41 -4.76 0.99
H 2.71 -1.76 2.58
H -0.88 -3.17 -0.39
C -0.09 -2.81 0.25
C 0.68 3.35 0.12
H -1.76 0.99 -2.59
C 0.22 -1.45 0.31
H 1.56 2.85 -0.28
H -1.62 -0.60 -0.30
H -0.43 -0.75 -1.58
H 0.81 4.42 0.13
N 1.62 -3.34 1.85
H 0.49 2.97 1.12
H -2.28 2.63 -2.16
H 1.51 -0.02 1.25
C 0.63 -3.70 1.03
H -2.81 1.24 -1.21
C 1.90 -2.04 1.90
C 1.24 -1.07 1.17
O -0.45 3.11 -0.72

Structure: CO/C(C)=N/Cc1ccncc1

24
C6H12BNO4
O 1.50 0.78 -1.61
H -3.43 -0.28 -0.72
C -1.25 0.72 0.70
H 0.08 1.57 -2.90
H 3.83 -1.64 1.62
C 0.80 0.79 -0.47
B 2.26 -0.64 1.13
C 0.74 0.71 -2.82
C -1.91 -0.65 0.71
H -3.68 -1.77 0.24
N -0.47 0.78 -0.52
H 1.48 0.71 -3.62
O 1.48 -1.73 1.31
H 0.15 -0.20 -2.84
H -0.67 0.81 1.62
H 2.59 1.41 0.44
C -3.34 -0.73 0.27
C 1.73 0.80 0.71
H 0.53 -1.63 1.19
H -2.01 1.50 0.68
O 3.60 -0.75 1.34
O -1.27 -1.64 1.02
H 1.24 1.26 1.57
H -3.96 -0.15 0.95

Structure: CO/C(CB(O)O)=N/CC(C)=O

26
C6H14BNO4
H -0.30 -1.33 1.71
C -0.55 -0.33 1.34
H 3.76 0.22 1.40
C -0.47 0.87 -1.40
O -1.98 -1.71 -1.42
H -0.70 -2.22 -2.98
C 2.98 0.41 0.67
H 1.04 0.83 3.01
H -1.43 -0.44 0.71
H 0.42 -0.06 -3.12
C 0.64 0.14 0.55
O -2.12 0.82 2.96
O 1.77 -0.03 1.29
C -0.75 -1.54 -2.12
H 2.93 1.47 0.43
O 0.18 1.08 3.37
H -2.70 -1.54 -2.04
H 0.02 -1.84 -1.42
H -0.41 1.89 -1.80
H 3.17 -0.15 -0.24
H -1.39 0.81 -0.83
C -0.52 -0.11 -2.56
B -0.83 0.57 2.61
N 0.72 0.65 -0.61
H -1.32 0.19 -3.25
H -2.17 1.34 3.76

Structure: CO/C(CB(O)O)=N/CCCO

26
C6H14BNO4
H -1.48 -0.79 1.25
H -1.05 -3.57 -1.62
O 1.72 1.90 -0.83
H 1.96 -1.31 -1.46
O -0.52 0.10 3.54
O -0.72 -1.72 -0.93
C 0.04 -0.60 -0.87
H 0.66 -3.14 -1.59
H -0.41 -2.47 -2.84
H 0.46 1.28 2.25
N -0.31 0.34 -0.08
C -1.51 0.17 0.72
H -1.32 0.11 4.08
H -2.39 0.15 0.07
H 0.90 1.62 -0.36
C -0.50 1.28 2.75
H -2.58 1.25 2.24
H -0.55 2.17 3.39
C -1.62 1.30 1.72
H 1.01 -0.68 -2.76
C 1.27 -0.50 -1.72
C -0.34 -2.78 -1.80
O 3.19 0.96 -2.42
H -1.59 2.26 1.19
H 3.62 1.80 -2.31
B 2.08 0.87 -1.63

Structure: CO/C(CB(O)O)=N\CCCO